Calculated proton affinities of CSCC(N)(O)F (gas phase, 298.15 K, machine-learned potential, ±1.8 kJ/mol)

{"ion_formed": "CSCC([NH3+])(O)F", "atom": "N", "proton_affinity_kj_per_mol": 872.5}
{"ion_formed": "C[SH+]CC(N)(O)F", "atom": "S", "proton_affinity_kj_per_mol": 834.9}